Bonds broken and formed (calculated, gas phase, 298.15 K, bond dissociation enthalpies in kcal/mol, ±0.5 kcal/mol)

C=C(C(=O)OC)C1CC1 + Cl → C=C(Cl)C1CC1 + COC=O: ΔH 12.0 kcal/mol
  broken: C-C in C=C(C(=O)OC)C1CC1 101.1, Cl-H in Cl 103.0
  formed: C-Cl in C=C(Cl)C1CC1 92.7, C-H in COC=O 99.4